## Enthalpies of isomers (calculated, isolated molecules, 298.15 K)

### C6H7F3O (±0.009 eV)

isomer: ΔH relative to the lowest isomer listed (eV)
C=CC/C(O)=C/C(F)(F)F: 0.000
C=CC/C(O)=C\C(F)(F)F: 0.074

### C5H5NO3 (±0.018 eV)

N#C[C@H](C=O)CC(=O)O: 0.000
N#CC[C@H](C=O)C(=O)O: 0.013
C#C[C@H](NC=O)C(=O)O: 1.162
O=[N+]([O-])Cc1ccco1: 3.327
O=NOCc1ccco1: 3.350
C#C[C@H](CC(=O)O)N=O: 3.518

### C5H12N2O3S2 (±0.01 eV)

NS(=O)(=O)[C@H]1C[C@@H](O)CNCS1: 0.000
NS(=O)(=O)[C@H]1C[C@H](O)CNCS1: 0.044

### C10H10F3NO (±0.03 eV)

NC(=O)CCc1ccc(C(F)(F)F)cc1: 0.000
C/N=C(/O)Cc1ccc(C(F)(F)F)cc1: 0.898

### C11H17FN2O4 (±0.012 eV)

CC(=O)[C@]1(C(=O)O[C@@]2(O)CCNC[C@H]2F)CCN1: 0.000
CC(=O)[C@]1(C(=O)O[C@]2(O)CCNC[C@H]2F)CCN1: 0.096
CC(=O)[C@]1(C(=O)O[C@]2(O)CCNC[C@@H]2F)CCN1: 0.111
CC(=O)[C@]1(C(=O)O[C@@]2(O)CCNC[C@@H]2F)CCN1: 0.142

### C17H31N3OSSi (±0.014 eV)

C[C@H](OC[C@H]1CCCCN[C@H]([Si](C)(C)C)S1)c1ccncc1N: 0.000
C[C@H](OC[C@H]1CCCCN[C@@H]([Si](C)(C)C)S1)c1ccncc1N: 0.014
C[C@H](OC[C@@H]1CCCCN[C@@H]([Si](C)(C)C)S1)c1ccncc1N: 0.051
C[C@H](OC[C@@H]1CCCCN[C@H]([Si](C)(C)C)S1)c1ccncc1N: 0.067

### C14H19NO2 (±0.012 eV)

CO/C(CCC(C)=O)=N/CCc1ccccc1: 0.000
CO/C(CCC(C)=O)=N\CCc1ccccc1: 0.204

### C12H13N3O7 (±0.014 eV)

COC(=O)c1nccc([C@H](O)[C@@]2(C(=O)O)C[C@H]2C(=O)NO)n1: 0.000
COC(=O)c1nccc([C@H](O)[C@]2(C(=O)O)C[C@H]2C(=O)NO)n1: 0.082
COC(=O)c1nccc([C@H](O)[C@@]2(C(=O)O)C[C@@H]2C(=O)NO)n1: 0.089
COC(=O)c1nccc([C@H](O)[C@]2(C(=O)O)C[C@@H]2C(=O)NO)n1: 0.303